Bond strengths (computed, gas phase, 298.15 K, ±0.02 eV)

**CC(=O)Oc1cc(C(=O)O)n[nH]1**

{"bond": "C-H", "radicals_formed": "CC(=O)Oc1[c]c(C(=O)O)n[nH]1 + [H] (hydrogen atom)", "bond_dissociation_enthalpy_ev": 5.361}
{"bond": "O-H", "radicals_formed": "CC(=O)Oc1cc(C([O])=O)n[nH]1 + [H] (hydrogen atom)", "bond_dissociation_enthalpy_ev": 4.814}
{"bond": "C-C", "radicals_formed": "CC(=O)Oc1c[c]n[nH]1 + O=[C]O", "bond_dissociation_enthalpy_ev": 4.802}
{"bond": "C-O", "radicals_formed": "CC(=O)Oc1cc([C]=O)n[nH]1 + [OH] (hydroxyl radical)", "bond_dissociation_enthalpy_ev": 4.766}
{"bond": "C-O", "radicals_formed": "CC([O])=O + O=C(O)c1c[c][nH]n1", "bond_dissociation_enthalpy_ev": 4.620}
{"bond": "N-H", "radicals_formed": "CC(=O)OC1=CC(C(=O)O)=N[N]1 + [H] (hydrogen atom)", "bond_dissociation_enthalpy_ev": 4.524}
{"bond": "C-H", "radicals_formed": "[CH2]C(=O)Oc1cc(C(=O)O)n[nH]1 + [H] (hydrogen atom)", "bond_dissociation_enthalpy_ev": 4.262}
{"bond": "C-C", "radicals_formed": "[CH3] (methyl radical) + O=[C]Oc1cc(C(=O)O)n[nH]1", "bond_dissociation_enthalpy_ev": 4.246}
{"bond": "C-O", "radicals_formed": "C[C]=O (acetyl radical) + [O]c1cc(C(=O)O)n[nH]1", "bond_dissociation_enthalpy_ev": 3.004}

**Cc1ccccc1O**

{"bond": "C-H", "radicals_formed": "Cc1c[c]ccc1O + [H] (hydrogen atom)", "bond_dissociation_enthalpy_ev": 4.921}
{"bond": "C-H", "radicals_formed": "Cc1ccc[c]c1O + [H] (hydrogen atom)", "bond_dissociation_enthalpy_ev": 4.903}
{"bond": "C-H", "radicals_formed": "Cc1cc[c]cc1O + [H] (hydrogen atom)", "bond_dissociation_enthalpy_ev": 4.895}
{"bond": "C-H", "radicals_formed": "Cc1[c]cccc1O + [H] (hydrogen atom)", "bond_dissociation_enthalpy_ev": 4.883}
{"bond": "C-O", "radicals_formed": "Cc1[c]cccc1 + [OH] (hydroxyl radical)", "bond_dissociation_enthalpy_ev": 4.846}
{"bond": "C-C", "radicals_formed": "[CH3] (methyl radical) + Oc1[c]cccc1", "bond_dissociation_enthalpy_ev": 4.521}
{"bond": "C-H", "radicals_formed": "[CH2]c1ccccc1O + [H] (hydrogen atom)", "bond_dissociation_enthalpy_ev": 3.904}
{"bond": "O-H", "radicals_formed": "Cc1ccccc1[O] + [H] (hydrogen atom)", "bond_dissociation_enthalpy_ev": 3.722}

**C#CCNOC(C)=O**

{"bond": "C-H", "radicals_formed": "[C]#CCNOC(C)=O + [H] (hydrogen atom)", "bond_dissociation_enthalpy_ev": 5.775}
{"bond": "C-C", "radicals_formed": "[C]#C + [CH2]NOC(C)=O", "bond_dissociation_enthalpy_ev": 5.181}
{"bond": "C-H", "radicals_formed": "C#CCNOC([CH2])=O + [H] (hydrogen atom)", "bond_dissociation_enthalpy_ev": 4.326}
{"bond": "C-C", "radicals_formed": "C#CCNO[C]=O + [CH3] (methyl radical)", "bond_dissociation_enthalpy_ev": 4.118}
{"bond": "N-H", "radicals_formed": "C#CC[N]OC(C)=O + [H] (hydrogen atom)", "bond_dissociation_enthalpy_ev": 3.882}
{"bond": "C-H", "radicals_formed": "C#C[CH]NOC(C)=O + [H] (hydrogen atom)", "bond_dissociation_enthalpy_ev": 3.740}
{"bond": "C-O", "radicals_formed": "C#CCN[O] + C[C]=O (acetyl radical)", "bond_dissociation_enthalpy_ev": 3.031}
{"bond": "C-N", "radicals_formed": "C#C[CH2] + CC(=O)O[NH]", "bond_dissociation_enthalpy_ev": 2.709}
{"bond": "N-O", "radicals_formed": "C#CC[NH] + CC([O])=O", "bond_dissociation_enthalpy_ev": 2.489}